Isomers, computed (gas phase, 298.15 K)

C13H15ClO4 (±0.8 kcal/mol):

isomer: enthalpy above the lowest of these (kcal/mol)
COc1cccc(OC(=O)[C@@H]2CCC[C@]2(O)Cl)c1: 17.0
CC(=O)OCC(=O)O[C@@H](C)Cc1ccc(Cl)cc1: 0.0

C10H17F3O (±0.2 kcal/mol):

C[C@@H](CC(F)(F)F)[C@@H]1CCCCCO1: 0.0
C[C@@H](CC(F)(F)F)[C@H]1CCCCCO1: 0.2

C12H24NO3P (±0.7 kcal/mol):

C[C@@H]1CC[C@@H](NO)[C@@H](C(=O)O[C@H](C)P(C)C)C1: 26.8
CC[C@@H](C[P@@](C)[C@H]1CC[C@@H](CCO)N1)C(=O)O: 0.0

C6H9BrN2 (±0.19 kcal/mol):

N#C[C@@H]1CCC[C@@H](Br)N1: 0.0
N#C[C@@H]1CCC[C@H](Br)N1: 2.4

C14H25ClFN (±0.3 kcal/mol):

CC(C)(C)[C@@]12CCCCC[C@H](Cl)[C@]1(F)NCC2: 0.0
CC(C)(C)[C@@]12CCCCC[C@@H](Cl)[C@]1(F)NCC2: 4.9
CC(C)(C)[C@@]12CCCCC[C@@H](Cl)[C@@]1(F)NCC2: 4.9
CC(C)(C)[C@@]12CCCCC[C@H](Cl)[C@@]1(F)NCC2: 0.5

C17H30N2O2S (±0.3 kcal/mol):

C=C[C@@]12NCNCC[C@@H]1CCC[C@H]1CCC[C@@H](S(C)(=O)=O)[C@@H]12: 5.5
C=C[C@@]12NCNCC[C@H]1CCC[C@@H]1CCC[C@H](S(C)(=O)=O)[C@H]12: 0.6
C=C[C@@]12NCNCC[C@@H]1CCC[C@@H]1CCC[C@H](S(C)(=O)=O)[C@H]12: 0.0
C=C[C@@]12NCNCC[C@@H]1CCC[C@H]1CCC[C@@H](S(C)(=O)=O)[C@H]12: 5.5